Geometry (calculated, gas phase, Å, at the energy minimum):

C[C@@H]1CC[C@@H]2C[C@H](S(N)(=O)=O)Cc3ccccc3[C@H]21, C15H21NO2S:

40
C15H21NO2S
C -0.862 3.063 1.609
C -1.255 2.205 0.420
C -2.683 1.670 0.496
C -2.732 0.559 -0.559
C -1.277 0.043 -0.696
C -1.179 -1.454 -0.423
C 0.228 -2.027 -0.576
S 0.180 -3.805 -0.409
N -0.280 -4.023 1.161
O -0.870 -4.299 -1.243
O 1.516 -4.300 -0.531
C 1.275 -1.436 0.377
C 1.811 -0.110 -0.100
C 3.133 -0.029 -0.530
C 3.663 1.166 -1.003
C 2.859 2.296 -1.049
C 1.537 2.224 -0.623
C 0.995 1.032 -0.144
C -0.447 0.914 0.277
H 0.173 3.398 1.546
H -0.971 2.492 2.534
H -1.499 3.944 1.684
H -1.161 2.785 -0.505
H -3.434 2.444 0.337
H -2.848 1.255 1.494
H -3.078 0.956 -1.513
H -3.416 -0.243 -0.280
H -0.916 0.237 -1.710
H -1.847 -1.986 -1.101
H -1.525 -1.647 0.597
H 0.572 -1.910 -1.609
H 0.432 -4.522 1.675
H -1.180 -4.479 1.213
H 0.827 -1.344 1.369
H 2.109 -2.132 0.458
H 3.753 -0.916 -0.494
H 4.692 1.211 -1.331
H 3.255 3.233 -1.414
H 0.925 3.114 -0.665
H -0.476 0.425 1.261

Rotational constants (GHz): 0.494, 0.266, 0.191

C[C@@H]1CC[C@@H]2C[C@@]2(B(O)O)[C@@H](P(C)C)C1, C11H22BO2P:

37
C11H22BO2P
C 0.810 -2.266 -2.321
C 0.483 -1.594 -0.987
C -0.722 -2.334 -0.351
C -0.867 -2.223 1.182
C -0.311 -0.881 1.554
C -0.739 0.253 2.408
C -0.868 0.351 0.873
B -2.366 0.377 0.435
O -3.305 -0.314 1.148
O -2.829 1.115 -0.624
C 0.133 0.927 -0.121
P 1.768 1.382 0.642
C 1.289 3.022 1.321
C 2.661 1.976 -0.851
C 0.244 -0.092 -1.284
H 1.663 -1.792 -2.807
H -0.042 -2.199 -3.001
H 1.041 -3.321 -2.180
H 1.359 -1.703 -0.341
H -1.630 -1.946 -0.825
H -0.666 -3.388 -0.632
H -1.910 -2.339 1.469
H -0.295 -3.011 1.674
H 0.770 -0.881 1.478
H 0.052 0.794 2.911
H -1.680 0.213 2.936
H -4.184 -0.169 0.792
H -2.135 1.597 -1.076
H -0.226 1.873 -0.556
H 0.849 3.660 0.551
H 0.566 2.897 2.127
H 2.170 3.517 1.729
H 2.030 2.600 -1.487
H 3.040 1.138 -1.433
H 3.517 2.564 -0.521
H -0.690 -0.046 -1.856
H 1.023 0.243 -1.974

Rotational constants (GHz): 0.639, 0.477, 0.368

C[C@@H]1CC[C@@H]2C[C@@]2(B(O)O)[C@H](P(C)C)C1, C11H22BO2P:

37
C11H22BO2P
C 1.136 -1.721 2.767
C 0.606 -0.551 1.938
C -0.859 -0.279 2.363
C -1.393 1.147 2.108
C -0.740 1.610 0.838
C -1.186 2.209 -0.447
C -0.823 0.716 -0.383
B -2.087 -0.194 -0.578
O -3.284 0.224 -0.059
O -2.103 -1.365 -1.277
C 0.559 0.139 -0.646
P 0.763 -0.604 -2.329
C 0.662 0.916 -3.347
C 2.572 -0.896 -2.373
C 0.824 -0.922 0.446
H 1.086 -1.499 3.833
H 0.537 -2.616 2.584
H 2.171 -1.954 2.516
H 1.216 0.325 2.177
H -1.497 -0.998 1.840
H -0.955 -0.513 3.425
H -1.111 1.807 2.931
H -2.478 1.134 2.045
H 0.294 1.871 1.025
H -0.499 2.893 -0.927
H -2.234 2.416 -0.611
H -3.983 -0.390 -0.298
H -1.272 -1.563 -1.731
H 1.301 0.942 -0.560
H 0.890 0.677 -4.385
H -0.350 1.315 -3.302
H 1.360 1.679 -2.996
H 3.124 -0.019 -2.031
H 2.833 -1.749 -1.751
H 2.870 -1.123 -3.396
H 1.857 -1.270 0.351
H 0.192 -1.794 0.242

Rotational constants (GHz): 0.667, 0.470, 0.364

C[C@@H]1CC[C@@H]2C[C@]2(B(O)O)[C@H](P(C)C)C1, C11H22BO2P:

37
C11H22BO2P
C -3.377 0.368 0.138
C -1.972 0.897 -0.125
C -1.688 0.964 -1.630
C -1.215 -0.377 -2.191
C 0.292 -0.554 -2.102
C 0.946 -1.600 -1.268
C 1.145 -0.127 -0.903
B 2.553 0.439 -1.327
O 2.924 0.311 -2.640
O 3.448 1.043 -0.497
C 0.507 0.422 0.383
P 1.628 0.058 1.826
C 1.213 -1.672 2.260
C 0.811 0.955 3.200
C -0.953 0.038 0.626
H -3.574 0.283 1.207
H -3.507 -0.623 -0.302
H -4.130 1.026 -0.295
H -1.909 1.912 0.279
H -2.594 1.296 -2.140
H -0.921 1.713 -1.838
H -1.485 -0.449 -3.245
H -1.739 -1.196 -1.694
H 0.793 -0.355 -3.037
H 0.301 -2.179 -0.619
H 1.787 -2.146 -1.671
H 3.820 0.631 -2.764
H 3.217 0.934 0.438
H 0.552 1.519 0.322
H 0.141 -1.819 2.392
H 1.718 -1.922 3.193
H 1.579 -2.344 1.486
H 1.423 0.846 4.095
H 0.756 2.016 2.959
H -0.191 0.587 3.421
H -1.110 -1.014 0.375
H -1.186 0.119 1.689

Rotational constants (GHz): 0.583, 0.512, 0.333

C[C@@H]1CC[C@@H]2CC[C@@](B(O)O)([N+](=O)[O-])CN[C@@H]2CC1, C12H23BN2O4:

42
C12H23BN2O4
C -1.507 -2.478 -3.246
C -1.990 -1.187 -2.596
C -1.069 -0.013 -2.948
C 0.165 0.124 -2.055
C -0.026 1.026 -0.833
C 1.363 1.324 -0.256
C 1.434 1.917 1.157
C 1.417 0.888 2.289
B 2.666 -0.139 2.304
O 2.906 -0.934 3.374
O 3.499 -0.197 1.236
N 1.493 1.634 3.617
O 1.643 2.838 3.626
O 1.379 0.952 4.639
C 0.088 0.102 2.394
N -0.290 -0.471 1.119
C -0.978 0.489 0.241
C -2.289 -0.106 -0.278
C -2.137 -1.396 -1.087
H -2.141 -3.321 -2.966
H -0.489 -2.710 -2.925
H -1.507 -2.398 -4.332
H -2.981 -0.957 -2.997
H -0.760 -0.129 -3.989
H -1.630 0.924 -2.907
H 0.983 0.551 -2.640
H 0.519 -0.857 -1.723
H -0.468 1.965 -1.188
H 1.953 0.413 -0.293
H 1.852 2.027 -0.932
H 0.627 2.637 1.313
H 2.360 2.482 1.246
H 2.344 -0.699 4.121
H 4.202 -0.835 1.383
H 0.201 -0.698 3.123
H -0.680 0.790 2.779
H -0.885 -1.269 1.289
H -1.265 1.352 0.855
H -2.917 -0.294 0.596
H -2.813 0.648 -0.871
H -1.271 -1.956 -0.723
H -3.002 -2.040 -0.918

Rotational constants (GHz): 0.769, 0.205, 0.200

C[C@@H]1CC[C@@H]2CC[C@@](B(O)O)([N+](=O)[O-])CN[C@H]2CC1, C12H23BN2O4:

42
C12H23BN2O4
C -1.832 0.813 4.277
C -1.931 -0.173 3.118
C -0.603 -0.907 2.904
C 0.427 -0.179 2.036
C 0.323 -0.507 0.540
C 1.639 -0.161 -0.167
C 1.831 -0.873 -1.507
C 1.262 -0.110 -2.729
B 2.339 0.988 -3.194
O 3.308 0.779 -4.110
O 2.272 2.182 -2.544
N 1.105 -1.199 -3.773
O -0.001 -1.670 -3.959
O 2.119 -1.611 -4.338
C -0.114 0.518 -2.463
N -1.022 -0.156 -1.566
C -0.890 0.141 -0.143
C -2.227 -0.170 0.538
C -2.431 0.554 1.869
H -1.046 1.548 4.088
H -1.598 0.305 5.212
H -2.767 1.358 4.410
H -2.676 -0.929 3.384
H -0.171 -1.110 3.886
H -0.793 -1.885 2.454
H 0.371 0.904 2.187
H 1.424 -0.476 2.367
H 0.194 -1.596 0.463
H 1.739 0.921 -0.284
H 2.457 -0.473 0.484
H 2.888 -1.072 -1.686
H 1.339 -1.848 -1.453
H 3.252 -0.121 -4.458
H 2.983 2.767 -2.820
H 0.066 1.512 -2.056
H -0.599 0.660 -3.430
H -1.110 -1.142 -1.765
H -0.752 1.228 -0.085
H -2.343 -1.252 0.664
H -2.998 0.144 -0.165
H -1.944 1.533 1.808
H -3.493 0.764 2.007

Rotational constants (GHz): 0.834, 0.190, 0.179